**Reaction thermochemistry (computed, isolated molecules, 298.15 K, from a machine-learned potential, ±0.6 kcal/mol)**

reaction	heat of reaction (kcal/mol)	Gibbs energy of reaction (kcal/mol)
C=CCCC(CCl)=NO + 1,3-butadiene (C=CC=C) -> ON=C(CCl)CCC1CC=CCC1	-39.1	-24.1
C=CCCC(CCl)=NO + hydrogen ([H][H]) -> C=CCCC(CCl)NO	-12.9	-4.3
C=CCCC(CCl)=NO + methane (C) -> C=CCCC(C)=NO + chloromethane (CCl)	2.7	0.6
C=CCCC(CCl)=NO + water (O) -> C=CCCC(CO)=NO + hydrogen chloride (Cl)	4.7	5.2
CC#CC(CCC#N)=NO + hydrogen ([H][H]) -> CC=CC(CCC#N)=NO	-41.9	-31.7
CC#CC(CCC#N)=NO + chlorine (ClCl) -> N#CCCC(C#CCCl)=NO + hydrogen chloride (Cl)	-23.1	-22.1
CC#CC(CCC#N)=NO + water (O) -> CC#CC(CCC(N)=O)=NO	-17.5	-5.4
CC#CC(CCC#N)=NO + hydrogen ([H][H]) -> CC#CC(CCC#N)NO	-13.7	-3.9
CC#CCC(=NO)C(C)C + hydrogen ([H][H]) -> CC#CCC(NO)C(C)C	-13.7	-4.9
CC#CCC(=NO)C(C)C + chlorine (ClCl) -> CC#CC(Cl)C(=NO)C(C)C + hydrogen chloride (Cl)	-25.4	-24.8
CC#CCC(=NO)C(C)C + methane (C) -> ethane (CC) + CC#CCC(CC)=NO	3.8	2.7
CC#CCC(=NO)C(C)C + methane (C) -> CC#CCC=NO + isobutane (CC(C)C)	6.6	4.7
CC#CCC(=NO)C1CCC1 + hydrogen ([H][H]) -> CC=CCC(=NO)C1CCC1	-39.0	-29.4
CC#CCC(=NO)C1CCC1 + hydrogen ([H][H]) -> CC#CCC(=NO)C(C)CC	-33.8	-26.1
CC#CCC(=NO)C1CCC1 + chlorine (ClCl) -> CC#CCC(=NO)C1CC(Cl)C1 + hydrogen chloride (Cl)	-32.1	-31.5
CC#CCC(=NO)C1CCC1 + methane (C) -> CC#CCC + ON=CC1CCC1	7.1	4.5